Calculated proton affinities (isolated molecules, 298.15 K, from a machine-learned potential, ±0.5 kcal/mol)

C=CC1CCCC(Cc2ccccc2)O1

| ion formed | atom | proton affinity (kcal/mol) |
| --- | --- | --- |
| C=CC1CCCC(Cc2ccccc2)[OH+]1 | O | 211.7 |

C=CC1CCCC(F)O1

| ion formed | atom | proton affinity (kcal/mol) |
| --- | --- | --- |
| C=CC1CCCC(F)[OH+]1 | O | 191.5 |

C=CC1CCCC(N(C)C)O1

| ion formed | atom | proton affinity (kcal/mol) |
| --- | --- | --- |
| C=CC1CCCC([NH+](C)C)O1 | N | 231.3 |

C=CC1CCCC(NC(C)=O)O1

| ion formed | atom | proton affinity (kcal/mol) |
| --- | --- | --- |
| C=CC1CCCC(NC(C)=[OH+])O1 | O | 222.0 |

C=CC1CCCC(OC)O1

| ion formed | atom | proton affinity (kcal/mol) |
| --- | --- | --- |
| C=CC1CCCC(OC)[OH+]1 | O | 203.4 |

C=CC1CCCC(S(C)(=O)=O)O1

| ion formed | atom | proton affinity (kcal/mol) |
| --- | --- | --- |
| C=CC1CCCC(S(C)(=O)=[OH+])O1 | O | 198.5 |
| C=CC1CCCC(S(C)(=O)=O)[OH+]1 | O | 196.7 |